Conformers, calculated (isolated molecules, atoms numbered as in the SMILES, hydrogens last, ±0.4 kJ/mol):

O=C(O)[C@H]1O[C@H]1Br

conformer	shape	ΔE (kJ/mol)
1	O1-C2-O3-H8 180°; O1-C2-C4-O5 178°; hydrogen bond O3-H···O5 2.10 Å	0.0
2	O1-C2-O3-H8 2°; O1-C2-C4-O5 179°	1.5

O=C(O)[C@H]1O[C@@H]1Br

conformer	shape	ΔE (kJ/mol)
1	O1-C2-O3-H8 -1°; O1-C2-C4-O5 -32°	0.0
2	O1-C2-O3-H8 -1°; O1-C2-C4-O5 152°	0.6
3	O1-C2-O3-H8 -175°; O1-C2-C4-O5 175°; hydrogen bond O3-H···O5 2.05 Å	5.0

O=C(COC(F)(F)F)OCC(F)(F)F

conformer	shape	ΔE (kJ/mol)
1	O1-C2-C3-O4 5°; C2-C3-O4-C5 94°; C3-O4-C5-F6 67°; O1-C2-O9-C10 0°; C2-O9-C10-C11 -179°	0.0
2	O1-C2-C3-O4 -3°; C2-C3-O4-C5 -95°; C3-O4-C5-F6 53°; O1-C2-O9-C10 -3°; C2-O9-C10-C11 -102°	0.1
3	O1-C2-C3-O4 0°; C2-C3-O4-C5 96°; C3-O4-C5-F6 67°; O1-C2-O9-C10 -3°; C2-O9-C10-C11 -103°	0.6
4	O1-C2-C3-O4 0°; C2-C3-O4-C5 -180°; C3-O4-C5-F6 60°; O1-C2-O9-C10 0°; C2-O9-C10-C11 -180°	1.1
5	O1-C2-C3-O4 -168°; C2-C3-O4-C5 90°; C3-O4-C5-F6 -173°; O1-C2-O9-C10 2°; C2-O9-C10-C11 177°	1.3

C#CCOC(=O)/C=C\c1ccc(C#N)cc1

conformer	shape	ΔE (kJ/mol)
1	C2-C3-O4-C5 -80°; C3-O4-C5-O6 -2°; O4-C5-C7-C8 180°; C7-C8-C9-C10 36°	0.0
2	C2-C3-O4-C5 179°; C3-O4-C5-O6 0°; O4-C5-C7-C8 177°; C7-C8-C9-C10 -147°	0.2
3	C2-C3-O4-C5 -179°; C3-O4-C5-O6 0°; O4-C5-C7-C8 -177°; C7-C8-C9-C10 -147°	0.3
4	C2-C3-O4-C5 -164°; C3-O4-C5-O6 -5°; O4-C5-C7-C8 -24°; C7-C8-C9-C10 -52°	2.0
5	C2-C3-O4-C5 -175°; C3-O4-C5-O6 -1°; O4-C5-C7-C8 -5°; C7-C8-C9-C10 -80°	3.5

C=Cc1c(O)cccc1C(=O)O

conformer	shape	ΔE (kJ/mol)
1	C1-C2-C3-C4 -54°; C3-C4-O5-H16 -1°; C8-C9-C10-O11 179°; C9-C10-O12-H20 180°	0.0
2	C1-C2-C3-C4 -57°; C3-C4-O5-H16 0°; C8-C9-C10-O11 2°; C9-C10-O12-H20 -180°	5.9
3	C1-C2-C3-C4 32°; C3-C4-O5-H16 175°; C8-C9-C10-O11 29°; C9-C10-O12-H20 178°	19.6
4	C1-C2-C3-C4 -56°; C3-C4-O5-H16 -2°; C8-C9-C10-O11 -31°; C9-C10-O12-H20 -1°	20.5
5	C1-C2-C3-C4 132°; C3-C4-O5-H16 180°; C8-C9-C10-O11 134°; C9-C10-O12-H20 176°	20.6

CC(=O)[C@H](O)[C@H]1C[C@@H]1Br

conformer	shape	ΔE (kJ/mol)
1	C1-C2-C4-O5 179°; C2-C4-O5-H14 2°; C2-C4-C6-C7 78°; hydrogen bond O5-H···O3 1.96 Å	0.0
2	C1-C2-C4-O5 179°; C2-C4-O5-H14 1°; C2-C4-C6-C7 -162°; hydrogen bond O5-H···O3 1.98 Å	3.3
3	C1-C2-C4-O5 -149°; C2-C4-O5-H14 -31°; C2-C4-C6-C7 -19°; hydrogen bond O5-H···O3 2.15 Å	15.9
4	C1-C2-C4-O5 26°; C2-C4-O5-H14 83°; C2-C4-C6-C7 90°	18.4